**Acidities of CCCc1cccc(N)c1, computed (isolated molecules, 298.15 K, from a machine-learned potential, ±2 kJ/mol)**

ion formed          atom  deprotonation enthalpy (kJ/mol)
CCCc1cccc([NH-])c1  N     1534